**Reaction enthalpies from bond strengths (computed, isolated molecules, 298.15 K, bond dissociation enthalpies in kJ/mol, ±2 kJ/mol)**

NCc1cc(F)n[nH]1 + hydrogen bromide (Br) → Fc1cc(Br)[nH]n1 + methylamine (CN)
Broken: C-C in NCc1cc(F)n[nH]1 438.5, Br-H in hydrogen bromide (Br) 364.7
Formed: C-Br in Fc1cc(Br)[nH]n1 358.1, C-H in methylamine (CN) 387.8
ΔH = 803.2 - 745.9 = 57.3 kJ/mol

COC(=O)N1CCC(C(=O)O)CC1=O + hydrogen ([H][H]) → methyl formate (COC=O) + O=C1CC(C(=O)O)CCN1
Broken: C-N in COC(=O)N1CCC(C(=O)O)CC1=O 408.0, H-H in hydrogen ([H][H]) 435.4
Formed: C-H in methyl formate (COC=O) 415.9, N-H in O=C1CC(C(=O)O)CCN1 451.7
ΔH = 843.4 - 867.6 = -24.2 kJ/mol

O=CCC(=O)c1ccnnc1 + hydrogen peroxide (OO) → Oc1ccnnc1 + O=CCC(=O)O
Broken: C-C in O=CCC(=O)c1ccnnc1 395.6, O-O in hydrogen peroxide (OO) 209.5
Formed: C-O in Oc1ccnnc1 464.8, C-O in O=CCC(=O)O 457.5
ΔH = 605.1 - 922.3 = -317.2 kJ/mol

COC(=O)COc1cccc(C(C)(C)C)c1 + hydrogen sulfide (S) → methanethiol (CS) + CC(C)(C)c1cccc(OCC(=O)O)c1
Broken: C-O in COC(=O)COc1cccc(C(C)(C)C)c1 372.0, S-H in hydrogen sulfide (S) 380.5
Formed: C-S in methanethiol (CS) 311.1, O-H in CC(C)(C)c1cccc(OCC(=O)O)c1 461.8
ΔH = 752.5 - 772.9 = -20.4 kJ/mol